## Bonds broken and formed, calculated (gas phase, 298.15 K, bond dissociation enthalpies in kJ/mol, ±1.9 kJ/mol)

CSC(O)C(=O)CBr + hydrogen ([H][H]) -> CSC(O)C(C)=O + hydrogen bromide (Br); broken C-Br in CSC(O)C(=O)CBr 256.8, H-H in hydrogen ([H][H]) 435.4; formed C-H in CSC(O)C(C)=O 400.9, Br-H in hydrogen bromide (Br) 364.7; ΔH 692.2 - 765.6 = -73.4 kJ/mol